# Computed geometry and vibrations (isolated molecules, Å, at the energy minimum)

## CC(=O)CCOCCCO, C7H14O3

Frequencies (harmonic, cm-1): 28, 32, 51, 88, 112, 160, 170, 220, 257, 330, 372, 393, 430, 506, 517, 524, 623, 777, 814, 861, 918, 920, 969, 982, 993, 1054, 1096, 1106, 1119, 1148, 1164, 1209, 1236, 1246, 1265, 1276, 1303, 1372, 1381, 1390, 1400, 1402, 1448, 1463, 1470, 1473, 1480, 1486, 1513, 1523, 1535, 1777, 2984, 2987, 3008, 3032, 3039, 3047, 3052, 3065, 3096, 3098, 3108, 3118, 3165, 3779
Zero-point energy: 550.0 kJ/mol
Entropy at 298.15 K (vibrations below 60 cm^-1 counted as 60): 453.8 J/(mol K)
Rotational constants (GHz): 2.117, 0.686, 0.607

24
C7H14O3
H -1.275 0.643 1.989
C 0.279 -1.651 -0.136
C -0.394 -1.272 2.219
H -0.001 3.166 -2.295
H 0.058 -2.170 -1.074
H -1.751 -1.573 0.551
O 0.604 -1.634 2.802
C -1.271 -0.164 2.724
H -2.299 -0.515 2.822
O -1.138 2.002 -1.108
C -0.064 2.113 -2.025
H 1.431 2.145 -0.489
C 1.327 0.145 -1.250
H 2.069 1.931 -2.118
H -0.846 -3.005 1.071
H 1.182 -0.369 -2.209
H 2.299 -0.156 -0.847
H -0.279 1.550 -2.941
H 1.253 -1.985 0.233
H -0.906 0.203 3.678
C -0.784 -1.930 0.904
H -1.054 1.131 -0.707
O 0.301 -0.251 -0.350
C 1.260 1.645 -1.443

## CC(=O)CCOCOC(C)=O, C7H12O4

Frequencies (harmonic, cm-1): 27, 46, 71, 80, 112, 122, 166, 194, 202, 240, 332, 372, 425, 456, 466, 536, 599, 602, 640, 758, 829, 918, 953, 962, 969, 1025, 1042, 1066, 1071, 1100, 1162, 1196, 1214, 1239, 1287, 1316, 1342, 1384, 1403, 1407, 1418, 1446, 1451, 1471, 1482, 1488, 1492, 1498, 1521, 1778, 1797, 3030, 3042, 3050, 3062, 3063, 3099, 3113, 3125, 3140, 3151, 3160, 3180
Zero-point energy: 498.8 kJ/mol
Entropy at 298.15 K (vibrations below 60 cm^-1 counted as 60): 466.7 J/(mol K)
Rotational constants (GHz): 1.386, 0.932, 0.660

23
C7H12O4
H -0.932 -0.792 2.457
H 0.020 -0.299 3.867
C -0.011 -0.446 -1.963
H 1.052 1.019 -3.117
C 0.577 0.941 -2.143
H 0.746 -1.322 2.595
H 0.295 2.256 -0.005
O 0.441 1.854 2.521
H -0.213 1.691 -2.070
H -1.489 -2.629 -1.151
C 1.192 1.637 0.035
C -1.373 -1.896 -0.353
H -0.506 -2.195 0.237
C 0.060 -0.504 2.804
C -1.118 -0.531 -0.931
C 0.476 0.737 2.073
H -0.457 -0.773 -2.908
O 1.611 1.234 -1.209
O 0.883 0.460 0.820
O -1.779 0.436 -0.620
H 2.010 2.163 0.517
H -2.262 -1.881 0.272
H 0.778 -1.160 -1.727

## CC(=O)CCOC[SiH3], C5H12O2Si

Frequencies (harmonic, cm-1): 23, 43, 81, 81, 115, 132, 165, 171, 290, 349, 453, 473, 527, 595, 616, 766, 779, 853, 879, 939, 948, 955, 960, 968, 1027, 1120, 1125, 1153, 1199, 1223, 1246, 1310, 1311, 1354, 1400, 1436, 1467, 1477, 1486, 1489, 1526, 1771, 2251, 2265, 2268, 2973, 3010, 3012, 3042, 3048, 3048, 3086, 3117, 3165
Zero-point energy: 422.1 kJ/mol
Entropy at 298.15 K (vibrations below 60 cm^-1 counted as 60): 441.2 J/(mol K)
Rotational constants (GHz): 6.557, 0.507, 0.479

20
C5H12O2Si
C -1.473 -2.100 2.790
C -0.128 0.522 0.248
H 0.797 0.457 -4.122
Si 1.703 1.214 -3.240
H 0.494 -1.416 0.930
H 2.932 0.434 -3.007
H -0.052 2.179 -1.766
H -1.973 -1.931 3.738
C -1.135 -0.782 2.146
C -0.430 -0.845 0.812
H -1.050 1.095 0.112
H -1.047 -1.414 0.113
H 2.053 2.497 -3.884
C 0.853 1.578 -1.604
O -1.410 0.277 2.669
H -0.564 -2.681 2.947
O 0.525 0.341 -0.993
H -2.116 -2.683 2.130
H 0.510 1.089 0.934
H 1.511 2.167 -0.952

## CC(=O)CCOCc1ccc([N+](=O)[O-])cc1, C11H13NO4

Frequencies (harmonic, cm-1): 24, 31, 42, 47, 66, 99, 125, 135, 190, 243, 263, 279, 296, 317, 360, 418, 438, 472, 475, 523, 549, 620, 636, 670, 697, 751, 774, 806, 815, 851, 870, 873, 940, 965, 984, 1008, 1026, 1034, 1040, 1084, 1116, 1124, 1133, 1163, 1198, 1204, 1231, 1243, 1279, 1311, 1328, 1345, 1383, 1387, 1394, 1406, 1432, 1450, 1454, 1473, 1486, 1491, 1518, 1535, 1584, 1651, 1656, 1779, 2995, 3006, 3041, 3044, 3063, 3082, 3096, 3114, 3166, 3178, 3216, 3236, 3237
Zero-point energy: 604.5 kJ/mol
Entropy at 298.15 K (vibrations below 60 cm^-1 counted as 60): 528.6 J/(mol K)
Rotational constants (GHz): 1.090, 0.237, 0.202

29
C11H13NO4
H -4.757 0.646 1.222
H 1.211 2.620 1.254
O -2.403 0.899 0.331
C 2.822 -0.544 -0.263
H -5.220 -0.419 -0.136
H -3.148 -0.767 -1.950
H 1.024 -2.396 -0.889
C 1.646 1.724 0.840
H -0.934 -1.796 -2.002
H -0.133 0.538 0.991
C 3.579 0.609 -0.116
C -3.117 -0.032 0.030
C -1.194 -1.150 -1.156
H 4.611 0.658 -0.424
O -0.685 -1.710 0.042
C 2.971 1.727 0.436
C 0.713 -1.872 0.023
C -2.691 -1.060 -1.001
H -4.450 -1.104 1.285
C 0.906 0.557 0.698
H 0.948 -2.516 0.871
H -3.102 -2.036 -0.740
O 4.930 2.925 0.241
H -0.771 -0.158 -1.330
C -4.478 -0.226 0.639
N 3.759 2.954 0.592
C 1.490 -0.582 0.147
O 3.200 3.932 1.064
H 3.275 -1.424 -0.702